Tautomeric equilibria, computed (gas phase, 298.15 K, ±1.9 kJ/mol)

{"tautomer_a": "CC(CCC(C)C)=[N+]([O-])O", "tautomer_b": "CC(C)CCC(C)[N+](=O)[O-]", "delta_h_a_to_b_kj_per_mol": -47.0, "delta_g_a_to_b_kj_per_mol": -45.0}